# Conformers of C(=C\[C@@]12CCC[C@@H]1CCCCN2)/C1CCCC1, calculated (gas phase, atoms numbered as in the SMILES, hydrogens last, from a machine-learned potential, ±0.4 kJ/mol)

conformer,shape,energy above the lowest (kJ/mol)
1,C1-C2-C3-C4 -103°; C2-C1-C13-C14 120°,0.00
2,C1-C2-C3-C4 106°; C2-C1-C13-C14 125°,2.45
3,C1-C2-C3-C4 -6°; C2-C1-C13-C14 -126°,4.42
4,C1-C2-C3-C4 107°; C2-C1-C13-C14 -121°,5.44